Calculated conformers of C#CCNS(=O)(=O)COC(C)=O (isolated molecules, atoms numbered as in the SMILES, hydrogens last, ±0.4 kJ/mol)

| conformer | shape | energy above the lowest (kJ/mol) |
| --- | --- | --- |
| 1 | C2-C3-N4-S5 80°; C3-N4-S5-O6 34°; N4-S5-C8-O9 -102°; S5-C8-O9-C10 69°; C8-O9-C10-C11 -176°; hydrogen bond N4-H···O12 2.16 Å | 0.0 |
| 2 | C2-C3-N4-S5 -84°; C3-N4-S5-O6 -174°; N4-S5-C8-O9 63°; S5-C8-O9-C10 103°; C8-O9-C10-C11 -172° | 5.5 |
| 3 | C2-C3-N4-S5 -175°; C3-N4-S5-O6 24°; N4-S5-C8-O9 -54°; S5-C8-O9-C10 97°; C8-O9-C10-C11 -175° | 6.3 |
| 4 | C2-C3-N4-S5 -169°; C3-N4-S5-O6 43°; N4-S5-C8-O9 -97°; S5-C8-O9-C10 71°; C8-O9-C10-C11 -176°; hydrogen bond N4-H···O12 2.23 Å | 7.9 |
| 5 | C2-C3-N4-S5 -93°; C3-N4-S5-O6 158°; N4-S5-C8-O9 -54°; S5-C8-O9-C10 96°; C8-O9-C10-C11 -177° | 8.5 |